Computed positions (Å) and forces (eV/Å, ±0.009), a distorted molecule. Atoms in the order of the SMILES, hydrogens last

**FC(F)(F)C[C@H](Br)[C@H]1CO1**

Energy above the relaxed shape: 1.997 eV

atom	x (Å)	y (Å)	z (Å)	Fx (eV/Å)	Fy (eV/Å)	Fz (eV/Å)
F1	-2.012	1.655	2.261	-0.135	-0.413	-0.175
C2	-1.135	1.703	1.258	-1.907	0.882	-0.901
F3	-0.001	2.040	1.763	1.658	1.926	0.532
F4	-1.708	2.775	0.418	2.027	-2.734	1.574
C5	-0.899	0.342	0.620	-5.786	3.326	-3.020
C6	0.185	0.237	-0.309	2.156	0.232	-3.623
Br7	-0.283	1.209	-2.081	0.239	-0.422	0.924
C8	0.389	-1.197	-0.777	2.290	0.162	0.758
C9	1.753	-1.731	-1.018	3.009	2.166	1.542
O10	1.042	-1.995	0.234	0.465	0.203	-0.838
H11	-0.831	-0.356	1.341	0.203	-2.261	2.738
H12	-1.947	0.233	0.053	2.221	-0.537	1.023
H13	1.150	0.754	-0.073	-0.934	-0.770	0.162
H14	-0.367	-1.736	-1.273	-1.265	-0.055	-0.440
H15	2.028	-2.629	-1.585	-0.663	0.500	0.055
H16	2.827	-0.956	-0.893	-3.577	-2.206	-0.313

Bond to hydrogen, length, relaxed length, force on H away from its neighbour:
C5–H11 1.006 1.092 3.545
C5–H12 1.197 1.089 -2.381
C6–H13 1.120 1.087 -1.126
C8–H14 1.053 1.084 1.144
C9–H15 1.097 1.081 -0.604
C9–H16 1.330 1.083 -4.202